Calculated positions (Å) and forces (eV/Å, ±0.009), one bond to hydrogen stretched or pressed. Atoms in the order of the SMILES, hydrogens last

| molecule | bond | relaxed length (Å) | length (Å) | force on H, away from its neighbour (eV/Å) | energy above the relaxed shape (eV) |
| --- | --- | --- | --- | --- | --- |
| NCc1cnc[nH]1 | C6–H13 | 1.08 | 1.40 | -4.97 | 1.08 |

**NCc1cnc[nH]1**

N1: at (2.08, 0.06, 0.23); force (-0.03, 0.01, 0.00)
C2: at (0.88, 0.41, 1.00); force (0.02, -0.03, -0.02)
C3: at (-0.33, 0.14, 0.17); force (-0.01, 0.07, 0.04)
C4: at (-1.53, 0.79, 0.01); force (0.06, -0.02, 0.01)
N5: at (-2.34, 0.10, -0.86); force (-0.06, -0.36, -0.27)
C6: at (-1.65, -0.95, -1.22); force (-1.45, -2.90, -2.73)
N7: at (-0.43, -0.98, -0.62); force (0.00, -0.29, -0.20)
H8: at (2.20, 0.72, -0.53); force (0.00, 0.00, 0.00)
H9: at (2.90, 0.14, 0.82); force (0.01, 0.00, 0.01)
H10: at (0.87, -0.22, 1.89); force (0.00, 0.00, 0.00)
H11: at (0.84, 1.45, 1.34); force (-0.01, 0.00, 0.00)
H12: at (-1.84, 1.71, 0.46); force (-0.01, 0.00, -0.01)
H13: at (-2.06, -1.95, -2.11); force (1.51, 3.51, 3.18)
H14: at (0.33, -1.63, -0.77); force (-0.03, 0.01, -0.01)